# Reaction enthalpies from bond strengths, computed (gas phase, 298.15 K, bond dissociation enthalpies in kJ/mol, from a machine-learned potential, ±2 kJ/mol)

CC(C)C1COC(N)C1 + hydrogen chloride, Cl -> CC(C)(Cl)C1COC(N)C1 + hydrogen, [H][H]
Broken: C-H in CC(C)C1COC(N)C1 408.6, Cl-H in hydrogen chloride, Cl 431.1
Formed: C-Cl in CC(C)(Cl)C1COC(N)C1 356.8, H-H in hydrogen, [H][H] 435.4
ΔH = 839.7 - 792.2 = 47.5 kJ/mol